Computed bonds broken and formed (gas phase, 298.15 K, bond dissociation enthalpies in kcal/mol, ±0.6 kcal/mol):

CN(C)C1CCC(=O)C(C=O)C1 + Br → O=CBr + CN(C)C1CCC(=O)CC1; broken C-C in CN(C)C1CCC(=O)C(C=O)C1 75.0, Br-H in Br 87.2; formed C-Br in O=CBr 67.7, C-H in CN(C)C1CCC(=O)CC1 91.3; ΔH 162.2 - 159.0 = 3.2 kcal/mol

CN(C)C1CCC(=O)C(CO)C1 + Cl → CN(C)C1CCC(=O)C(CO)C1Cl + [H][H]; broken C-H in CN(C)C1CCC(=O)C(CO)C1 98.4, Cl-H in Cl 103.0; formed C-Cl in CN(C)C1CCC(=O)C(CO)C1Cl 81.3, H-H in [H][H] 104.1; ΔH 201.4 - 185.4 = 16.0 kcal/mol